Proton affinities of COC(=O)CC(F)CO, calculated (gas phase, 298.15 K, ±2 kJ/mol):

ion formed: atom; proton affinity (kJ/mol)
COC(=[OH+])CC(F)CO: O; 831
C[OH+]C(=O)CC(F)CO: O; 806